Calculated effects of one substituent (gas phase, 298.15 K, ±0.5 kcal/mol)

Bond dissociation enthalpy:

| substituent | molecule | product | bond dissociation enthalpy (kcal/mol) |
| --- | --- | --- | --- |
| carbamoyl | NC(=O)CNC(=O)NCc1ccccc1 | NC(=O)CNC(=O)[N]Cc1ccccc1 + [H] | 102.6 |
| dimethylamino | CN(C)CNC(=O)NCc1ccccc1 | CN(C)CNC(=O)[N]Cc1ccccc1 + [H] | 102.9 |
| mercapto | O=C(NCS)NCc1ccccc1 | O=C([N]Cc1ccccc1)NCS + [H] | 102.3 |
| methyl | CCNC(=O)NCc1ccccc1 | CCNC(=O)[N]Cc1ccccc1 + [H] | 101.7 |
| aminomethyl | NCCNC(=O)NCc1ccccc1 | NCCNC(=O)[N]Cc1ccccc1 + [H] | 102.0 |
| cyano | N#CCNC(=O)NCc1ccccc1 | N#CCNC(=O)[N]Cc1ccccc1 + [H] | 103.3 |
| vinyl | C=CCNC(=O)NCc1ccccc1 | C=CCNC(=O)[N]Cc1ccccc1 + [H] | 102.3 |
| methoxy | COCNC(=O)NCc1ccccc1 | COCNC(=O)[N]Cc1ccccc1 + [H] | 102.8 |
| methylthio | CSCNC(=O)NCc1ccccc1 | CSCNC(=O)[N]Cc1ccccc1 + [H] | 101.5 |
| tert-butyl | CC(C)(C)CNC(=O)NCc1ccccc1 | CC(C)(C)CNC(=O)[N]Cc1ccccc1 + [H] | 101.6 |
| H | CNC(=O)NCc1ccccc1 | CNC(=O)[N]Cc1ccccc1 + [H] | 101.7 |
| trifluoromethyl | O=C(NCc1ccccc1)NCC(F)(F)F | O=C([N]Cc1ccccc1)NCC(F)(F)F + [H] | 102.5 |
| hydroxymethyl | O=C(NCCO)NCc1ccccc1 | O=C([N]Cc1ccccc1)NCCO + [H] | 102.1 |
| ethyl | CCCNC(=O)NCc1ccccc1 | CCCNC(=O)[N]Cc1ccccc1 + [H] | 101.7 |
| isopropyl | CC(C)CNC(=O)NCc1ccccc1 | CC(C)CNC(=O)[N]Cc1ccccc1 + [H] | 101.8 |
| methoxycarbonyl | COC(=O)CNC(=O)NCc1ccccc1 | COC(=O)CNC(=O)[N]Cc1ccccc1 + [H] | 102.7 |
| formyl | O=CCNC(=O)NCc1ccccc1 | O=CCNC(=O)[N]Cc1ccccc1 + [H] | 102.9 |
| phenyl | O=C(NCc1ccccc1)NCc1ccccc1 | O=C([N]Cc1ccccc1)NCc1ccccc1 + [H] | 101.5 |
| carboxy | O=C(O)CNC(=O)NCc1ccccc1 | O=C(O)CNC(=O)[N]Cc1ccccc1 + [H] | 102.8 |
| acetoxy | CC(=O)OCNC(=O)NCc1ccccc1 | CC(=O)OCNC(=O)[N]Cc1ccccc1 + [H] | 104.3 |
| acetamido | CC(=O)NCNC(=O)NCc1ccccc1 | CC(=O)NCNC(=O)[N]Cc1ccccc1 + [H] | 103.6 |
| ethynyl | C#CCNC(=O)NCc1ccccc1 | C#CCNC(=O)[N]Cc1ccccc1 + [H] | 102.2 |
| fluoro | O=C(NCF)NCc1ccccc1 | O=C([N]Cc1ccccc1)NCF + [H] | 104.6 |
| chloro | O=C(NCCl)NCc1ccccc1 | O=C([N]Cc1ccccc1)NCCl + [H] | 103.3 |
| nitro | O=C(NCc1ccccc1)NC[N+](=O)[O-] | O=C([N]Cc1ccccc1)NC[N+](=O)[O-] + [H] | 104.0 |
| cyclopropyl | O=C(NCc1ccccc1)NCC1CC1 | O=C([N]Cc1ccccc1)NCC1CC1 + [H] | 101.9 |
| amino | NCNC(=O)NCc1ccccc1 | NCNC(=O)[N]Cc1ccccc1 + [H] | 102.2 |
| bromo | O=C(NCBr)NCc1ccccc1 | O=C([N]Cc1ccccc1)NCBr + [H] | 103.4 |
| methylsulfonyl | CS(=O)(=O)CNC(=O)NCc1ccccc1 | CS(=O)(=O)CNC(=O)[N]Cc1ccccc1 + [H] | 103.8 |
| hydroxy | O=C(NCO)NCc1ccccc1 | O=C([N]Cc1ccccc1)NCO + [H] | 103.7 |
| acetyl | CC(=O)CNC(=O)NCc1ccccc1 | CC(=O)CNC(=O)[N]Cc1ccccc1 + [H] | 102.8 |

| substituent | molecule | product | bond dissociation enthalpy (kcal/mol) |
| --- | --- | --- | --- |
| methylsulfonyl | CC(C)(C)CCCS(C)(=O)=O | [CH2]CC(C)(C)C + [CH2]S(C)(=O)=O | 92.3 |
| methoxycarbonyl | COC(=O)CCCC(C)(C)C | [CH2]C(=O)OC + [CH2]CC(C)(C)C | 85.5 |
| H | CCCC(C)(C)C | [CH3] + [CH2]CC(C)(C)C | 88.7 |
| cyanomethyl | CC(C)(C)CCCCC#N | [CH2]CC(C)(C)C + [CH2]CC#N | 90.2 |
| hydroxy | CC(C)(C)CCCO | [CH2]CC(C)(C)C + [CH2]O | 85.5 |
| acetyl | CC(=O)CCCC(C)(C)C | [CH2]C(C)=O + [CH2]CC(C)(C)C | 83.4 |
| cyclopropyl | CC(C)(C)CCCC1CC1 | [CH2]CC(C)(C)C + [CH2]C1CC1 | 85.6 |
| amino | CC(C)(C)CCCN | [CH2]CC(C)(C)C + [CH2]N | 81.2 |
| dimethylamino | CN(C)CCCC(C)(C)C | [CH2]N(C)C + [CH2]CC(C)(C)C | 80.2 |
| nitro | CC(C)(C)CCC[N+](=O)[O-] | [CH2]CC(C)(C)C + [CH2][N+](=O)[O-] | 90.6 |
| trifluoromethyl | CC(C)(C)CCCC(F)(F)F | [CH2]CC(C)(C)C + [CH2]C(F)(F)F | 92.6 |
| cyano | CC(C)(C)CCCC#N | [CH2]CC(C)(C)C + [CH2]C#N | 83.0 |
| methoxymethyl | COCCCCC(C)(C)C | [CH2]COC + [CH2]CC(C)(C)C | 89.2 |
| chloro | CC(C)(C)CCCCl | [CH2]CC(C)(C)C + [CH2]Cl | 88.0 |
| 2-oxopropyl | CC(=O)CCCCC(C)(C)C | [CH2]CC(C)=O + [CH2]CC(C)(C)C | 88.5 |
| methoxy | COCCCC(C)(C)C | [CH2]OC + [CH2]CC(C)(C)C | 85.9 |
| methyl | CCCCC(C)(C)C | [CH2]C + [CH2]CC(C)(C)C | 87.8 |
| mercapto | CC(C)(C)CCCS | [CH2]CC(C)(C)C + [CH2]S | 82.6 |
| acetamido | CC(=O)NCCCC(C)(C)C | [CH2]NC(C)=O + [CH2]CC(C)(C)C | 82.6 |
| carboxy | CC(C)(C)CCCC(=O)O | [CH2]CC(C)(C)C + [CH2]C(=O)O | 85.6 |
| carbamoyl | CC(C)(C)CCCC(N)=O | [CH2]CC(C)(C)C + [CH2]C(N)=O | 85.8 |
| phenoxy | CC(C)(C)CCCOc1ccccc1 | [CH2]CC(C)(C)C + [CH2]Oc1ccccc1 | 87.6 |
| phenyl | CC(C)(C)CCCc1ccccc1 | [CH2]CC(C)(C)C + [CH2]c1ccccc1 | 76.7 |
| vinyl | C=CCCCC(C)(C)C | [CH2]C=C + [CH2]CC(C)(C)C | 73.9 |
| ethyl | CCCCCC(C)(C)C | [CH2]CC + [CH2]CC(C)(C)C | 88.2 |
| hydroxymethyl | CC(C)(C)CCCCO | [CH2]CC(C)(C)C + [CH2]CO | 88.5 |
| ethynyl | C#CCCCC(C)(C)C | C#C[CH2] + [CH2]CC(C)(C)C | 78.0 |
| tert-butyl | CC(C)(C)CCCC(C)(C)C | [CH2]C(C)(C)C + [CH2]CC(C)(C)C | 88.1 |
| bromo | CC(C)(C)CCCBr | [CH2]CC(C)(C)C + [CH2]Br | 89.3 |
| isopropyl | CC(C)CCCC(C)(C)C | [CH2]C(C)C + [CH2]CC(C)(C)C | 88.1 |
| benzyl | CC(C)(C)CCCCc1ccccc1 | [CH2]CC(C)(C)C + [CH2]Cc1ccccc1 | 89.1 |
| allyl | C=CCCCCC(C)(C)C | [CH2]CC=C + [CH2]CC(C)(C)C | 88.5 |
| formyl | CC(C)(C)CCCC=O | [CH2]CC(C)(C)C + [CH2]C=O | 82.1 |
| acetoxy | CC(=O)OCCCC(C)(C)C | [CH2]OC(C)=O + [CH2]CC(C)(C)C | 88.8 |
| methylthio | CSCCCC(C)(C)C | [CH2]SC + [CH2]CC(C)(C)C | 80.9 |
| fluoro | CC(C)(C)CCCF | [CH2]CC(C)(C)C + [CH2]F | 91.3 |
| aminomethyl | CC(C)(C)CCCCN | [CH2]CC(C)(C)C + [CH2]CN | 88.2 |

Proton affinity:

| substituent | molecule | product | proton affinity (kcal/mol) |
| --- | --- | --- | --- |
| silyl | CC(=O)Oc1nccc([SiH3])n1 | CC(=O)Oc1nccc([SiH3])[nH+]1 | 221.4 |
| acetoxy | CC(=O)Oc1ccnc(OC(C)=O)n1 | CC(=O)Oc1ccnc(OC(C)=O)[nH+]1 | 219.9 |
| vinyl | C=Cc1ccnc(OC(C)=O)n1 | C=Cc1ccnc(OC(C)=O)[nH+]1 | 221.4 |
| formyl | CC(=O)Oc1nccc(C=O)n1 | CC(=O)Oc1nccc(C=O)[nH+]1 | 213.9 |
| chloro | CC(=O)Oc1nccc(Cl)n1 | CC(=O)Oc1nccc(Cl)[nH+]1 | 212.4 |
| fluoro | CC(=O)Oc1nccc(F)n1 | CC(=O)Oc1nccc(F)[nH+]1 | 207.9 |
| hydroxy | CC(=O)Oc1nccc(O)n1 | CC(=O)Oc1nccc(O)[nH+]1 | 213.7 |
| acetyl | CC(=O)Oc1nccc(C(C)=O)n1 | CC(=O)Oc1nccc(C(C)=O)[nH+]1 | 217.3 |
| methoxycarbonyl | COC(=O)c1ccnc(OC(C)=O)n1 | COC(=O)c1ccnc(OC(C)=O)[nH+]1 | 220.6 |
| carboxy | CC(=O)Oc1nccc(C(=O)O)n1 | CC(=O)Oc1nccc(C(=O)O)[nH+]1 | 214.9 |
| hydroxymethyl | CC(=O)Oc1nccc(CO)n1 | CC(=O)Oc1nccc(CO)[nH+]1 | 222.3 |
| bromo | CC(=O)Oc1nccc(Br)n1 | CC(=O)Oc1nccc(Br)[nH+]1 | 213.5 |
| tert-butyl | CC(=O)Oc1nccc(C(C)(C)C)n1 | CC(=O)Oc1nccc(C(C)(C)C)[nH+]1 | 224.5 |
| nitro | CC(=O)Oc1nccc([N+](=O)[O-])n1 | CC(=O)Oc1nccc([N+](=O)[O-])[nH+]1 | 205.7 |